Proton affinities (computed, gas phase, 298.15 K, ±0.6 kcal/mol):

**C#Cc1cccc(S(=O)(=O)NCC(N)=O)c1**

ion formed: atom | proton affinity (kcal/mol)
C#Cc1cccc(S(=O)(=O)NCC(N)=[OH+])c1: O | 214.6

**NC(=O)c1ncccc1C(F)(F)F**

NC(=O)c1[nH+]cccc1C(F)(F)F: N | 216.4
NC(=[OH+])c1ncccc1C(F)(F)F: O | 213.8

**NCNC(=O)C(N)c1ccccc1**

NCNC(=O)C([NH3+])c1ccccc1: N | 227.2
NCNC(=[OH+])C(N)c1ccccc1: O | 226.9
NC(C(=O)NC[NH3+])c1ccccc1: N | 225.2

**COC(=O)C(N)F**

COC(=O)C([NH3+])F: N | 202.3
COC(=[OH+])C(N)F: O | 195.5

**CP(C)n1cnnc1Br**

CP(C)n1cn[nH+]c1Br: N | 223.9
CP(C)n1c[nH+]nc1Br: N | 223.1
C[PH+](C)n1cnnc1Br: P | 205.8

**OB(O)C=C(C(F)F)C1CC1**

OB([OH2+])C=C(C(F)F)C1CC1: O | 186.3

**CC(C)(C)c1cccc(C(=O)NCS(C)(=O)=O)c1**

CC(C)(C)c1cccc(C(=[OH+])NCS(C)(=O)=O)c1: O | 216.3

**O=C1OC(Cc2ccccc2)CC1O**

OC1CC(Cc2ccccc2)OC1=[OH+]: O | 203.2
O=C1OC(Cc2ccccc2)CC1[OH2+]: O | 193.2
O=C1[OH+]C(Cc2ccccc2)CC1O: O | 186.6

**C=CC=C(C(=C)C)C(=O)[Si](C)(C)C**

C=CC=C(C(=C)C)C(=[OH+])[Si](C)(C)C: O | 219.9